# Electron affinities of radicals (calculated, isolated molecules, 298.15 K, ±1.9 kJ/mol)

| radical | anion | electron affinity (kJ/mol) |
| --- | --- | --- |
| Cc1cc([NH])cc(S)c1 | Cc1cc([NH-])cc(S)c1 | 177.9 |
| Cc1cc(N)cc([S])c1 | Cc1cc(N)cc([S-])c1 | 218.9 |
| [CH2]S(=O)(=O)C(Cl)Cl | [CH2-]S(=O)(=O)C(Cl)Cl | 281.0 |
| CS(=O)(=O)[C](Cl)Cl | CS(=O)(=O)[C-](Cl)Cl | 253.8 |